## Calculated bond dissociation enthalpy by substituent (gas phase, 298.15 K, machine-learned potential, ±3 kJ/mol)

substituent,molecule,product,bond dissociation enthalpy (kJ/mol)
H,CN(C=O)CP(C)C,CN([CH]P(C)C)C=O + [H],378.2
cyano,CP(C)CN(C=O)CC#N,CP(C)[CH]N(C=O)CC#N + [H],378.5
4-methylphenyl,Cc1ccc(CN(C=O)CP(C)C)cc1,Cc1ccc(CN([CH]P(C)C)C=O)cc1 + [H],381.5
dimethylamino,CN(C)CN(C=O)CP(C)C,CN(C)CN([CH]P(C)C)C=O + [H],383.5
formyl,CP(C)CN(C=O)CC=O,CP(C)[CH]N(C=O)CC=O + [H],384.1